Computed enthalpies of isomers of C10H14 (isolated molecules, 298.15 K, ±1.9 kJ/mol)

isomer,enthalpy above the lowest of these (kJ/mol)
CC#C[C@H]1C[C@H]1C1CCC1,168
C/C=C/C=C/C=C/C1CC1,73
C(/C=C/C1CC1)=C\C1CC1,123
C=C[C@@H]1C=C[C@H](CC)C=C1,0
C#CC/C(C)=C/C1CCC1,152